Calculated torsional profiles (isolated molecules, the rest relaxed at each angle, atoms numbered as in the SMILES, hydrogens last, machine-learned potential, ±0.004 eV)

NCC1CCCCC1

N1-C2-C3-C4 angle (degrees),energy (eV)
-120,0.138
-60,0.000
0,0.226
60,0.000
120,0.138
180,0.001

C#CC/C=C/Cl

C2-C3-C4-C5 angle (degrees),energy (eV)
-120,0.034
-60,0.126
0,0.000
60,0.126
120,0.034
180,0.119

CO/C=C/C(C)=O

C3-C4-C5-C6 angle (degrees),energy (eV)
-120,0.198
-60,0.206
0,0.000
60,0.206
120,0.198
180,0.006

C[C@@H](C=O)/C=C/C#N

C1-C2-C3-O4 angle (degrees),energy (eV)
-120,0.024
-60,0.066
0,0.000
60,0.100
120,0.016
180,0.044

CC(C)(C)/C=C/Br

C1-C2-C5-C6 angle (degrees),energy (eV)
-120,0.000
-60,0.098
0,0.000
60,0.098
120,0.000
180,0.098